## Calculated electron affinities of radicals (gas phase, 298.15 K, machine-learned potential, ±1.9 kJ/mol)

radical: anion | electron affinity (kJ/mol)
CP(C)C=CCO[O]: CP(C)C=CCO[O-] | 149.4
[CH2]S(=O)C=CCOO: [CH2-]S(=O)C=CCOO | 221.4
CS(=O)C=CCO[O]: CS(=O)C=CCO[O-] | 173.2
C[Si](C)(C)C=CCO[O]: C[Si](C)(C)C=CCO[O-] | 160.8
N#C[CH]C=CCOO: N#C[CH-]C=CCOO | 214.3
N#CCC=CCO[O]: N#CCC=CCO[O-] | 161.5